## Bonds broken and formed, computed (isolated molecules, 298.15 K, bond dissociation enthalpies in kcal/mol, from a machine-learned potential, ±0.6 kcal/mol)

COc1cccnc1[N+](=O)[O-] + C -> C[N+](=O)[O-] + COc1cccnc1; broken N-C in COc1cccnc1[N+](=O)[O-] 60.9, C-H in C 104.7; formed N-C in C[N+](=O)[O-] 60.5, C-H in COc1cccnc1 105.4; ΔH 165.6 - 165.9 = -0.3 kcal/mol

C=Cc1cncc(C(=O)OC)c1 + O -> COC(=O)c1cncc(O)c1 + C=C; broken C-C in C=Cc1cncc(C(=O)OC)c1 116.8, O-H in O 118.6; formed C-O in COC(=O)c1cncc(O)c1 111.4, C-H in C=C 110.5; ΔH 235.4 - 221.9 = 13.5 kcal/mol